**Effects of one substituent, computed (isolated molecules, 298.15 K, from a machine-learned potential, ±2 kJ/mol)**

**Bond dissociation enthalpy**

substituent: molecule; product; bond dissociation enthalpy (kJ/mol)
- silyl: O=CCC(=O)[SiH3]; [CH2]C=O + O=[C][SiH3]; 279.9
- dimethylphosphino: CP(C)C(=O)CC=O; CP(C)[C]=O + [CH2]C=O; 285.3
- dihydroxyboryl: O=CCC(=O)B(O)O; [CH2]C=O + O=[C]B(O)O; 298.8
- mercapto: O=CCC(=O)S; [CH2]C=O + O=[C]S; 301.0
- propynyl: CC#CC(=O)CC=O; CC#C[C]=O + [CH2]C=O; 308.4
- H: O=CCC=O; [CH]=O + [CH2]C=O; 309.6
- ethynyl: C#CC(=O)CC=O; C#C[C]=O + [CH2]C=O; 309.7
- formyl: O=CCC(=O)C=O; [CH2]C=O + O=[C]C=O; 312.3
- methyl: CC(=O)CC=O; C[C]=O + [CH2]C=O; 312.6
- aminomethyl: NCC(=O)CC=O; NC[C]=O + [CH2]C=O; 313.3
- isopropyl: CC(C)C(=O)CC=O; CC(C)[C]=O + [CH2]C=O; 314.9
- ethyl: CCC(=O)CC=O; CC[C]=O + [CH2]C=O; 315.0
- cyclobutyl: O=CCC(=O)C1CCC1; [CH2]C=O + O=[C]C1CCC1; 315.3
- 4-methylphenyl: Cc1ccc(C(=O)CC=O)cc1; Cc1ccc([C]=O)cc1 + [CH2]C=O; 316.4
- 4-aminophenyl: Nc1ccc(C(=O)CC=O)cc1; Nc1ccc([C]=O)cc1 + [CH2]C=O; 316.6
- 4-fluorophenyl: O=CCC(=O)c1ccc(F)cc1; [CH2]C=O + O=[C]c1ccc(F)cc1; 316.8
- cyclopropyl: O=CCC(=O)C1CC1; [CH2]C=O + O=[C]C1CC1; 317.4
- chloromethyl: O=CCC(=O)CCl; [CH2]C=O + O=[C]CCl; 317.4
- 2-thienyl: O=CCC(=O)c1cccs1; [CH2]C=O + O=[C]c1cccs1; 317.6
- 4-(trifluoromethyl)phenyl: O=CCC(=O)c1ccc(C(F)(F)F)cc1; [CH2]C=O + O=[C]c1ccc(C(F)(F)F)cc1; 317.7
- 4-nitrophenyl: O=CCC(=O)c1ccc([N+](=O)[O-])cc1; [CH2]C=O + O=[C]c1ccc([N+](=O)[O-])cc1; 318.2
- 4-cyanophenyl: N#Cc1ccc(C(=O)CC=O)cc1; N#Cc1ccc([C]=O)cc1 + [CH2]C=O; 318.2
- 2-hydroxyethyl: O=CCC(=O)CCO; [CH2]C=O + O=[C]CCO; 318.5
- 4-pyridyl: O=CCC(=O)c1ccncc1; [CH2]C=O + O=[C]c1ccncc1; 318.7
- propargyl: C#CCC(=O)CC=O; C#CC[C]=O + [CH2]C=O; 322.1
- fluoromethyl: O=CCC(=O)CF; [CH2]C=O + O=[C]CF; 322.1
- 2-furyl: O=CCC(=O)c1ccco1; [CH2]C=O + O=[C]c1ccco1; 322.2
- 2-oxopropyl: CC(=O)CC(=O)CC=O; CC(=O)C[C]=O + [CH2]C=O; 322.3
- dimethylamino: CN(C)C(=O)CC=O; CN(C)[C]=O + [CH2]C=O; 323.2
- carboxymethyl: O=CCC(=O)CC(=O)O; [CH2]C=O + O=[C]CC(=O)O; 323.9
- hydroxymethyl: O=CCC(=O)CO; [CH2]C=O + O=[C]CO; 324.3
- difluoromethyl: O=CCC(=O)C(F)F; [CH2]C=O + O=[C]C(F)F; 325.4
- trifluoromethyl: O=CCC(=O)C(F)(F)F; [CH2]C=O + O=[C]C(F)(F)F; 325.5
- carboxy: O=CCC(=O)C(=O)O; [CH2]C=O + O=[C]C(=O)O; 328.1
- acetamido: CC(=O)NC(=O)CC=O; CC(=O)N[C]=O + [CH2]C=O; 332.0
- carbamoyl: NC(=O)C(=O)CC=O; NC(=O)[C]=O + [CH2]C=O; 335.5
- amino: NC(=O)CC=O; N[C]=O + [CH2]C=O; 336.8
- hydroxy: O=CCC(=O)O; [CH2]C=O + O=[C]O; 349.3
- trifluoromethoxy: O=CCC(=O)OC(F)(F)F; [CH2]C=O + O=[C]OC(F)(F)F; 349.8
- fluoro: O=CCC(=O)F; [CH2]C=O + O=[C]F; 360.9

- methoxy: COc1ccncc1C1CC1; COc1c[c]ncc1C1CC1 + [H]; 447.7
- dimethylamino: CN(C)c1ccncc1C1CC1; CN(C)c1c[c]ncc1C1CC1 + [H]; 448.6
- aminomethyl: NCc1ccncc1C1CC1; NCc1c[c]ncc1C1CC1 + [H]; 448.6
- isopropyl: CC(C)c1ccncc1C1CC1; CC(C)c1c[c]ncc1C1CC1 + [H]; 448.7
- methyl: Cc1ccncc1C1CC1; Cc1c[c]ncc1C1CC1 + [H]; 448.8
- benzyl: c1ccc(Cc2ccncc2C2CC2)cc1; [c]1cc(Cc2ccccc2)c(C2CC2)cn1 + [H]; 448.9
- amino: Nc1ccncc1C1CC1; Nc1c[c]ncc1C1CC1 + [H]; 448.9
- ethyl: CCc1ccncc1C1CC1; CCc1c[c]ncc1C1CC1 + [H]; 448.9
- carbamoyl: NC(=O)c1ccncc1C1CC1; NC(=O)c1c[c]ncc1C1CC1 + [H]; 449.2
- hydroxymethyl: OCc1ccncc1C1CC1; OCc1c[c]ncc1C1CC1 + [H]; 449.2
- cyclopropyl: c1cc(C2CC2)c(C2CC2)cn1; [c]1cc(C2CC2)c(C2CC2)cn1 + [H]; 449.3
- methylthio: CSc1ccncc1C1CC1; CSc1c[c]ncc1C1CC1 + [H]; 449.4
- tert-butyl: CC(C)(C)c1ccncc1C1CC1; CC(C)(C)c1c[c]ncc1C1CC1 + [H]; 449.6
- phenyl: c1ccc(-c2ccncc2C2CC2)cc1; [c]1cc(-c2ccccc2)c(C2CC2)cn1 + [H]; 449.7
- vinyl: C=Cc1ccncc1C1CC1; C=Cc1c[c]ncc1C1CC1 + [H]; 449.8
- H: c1cncc(C2CC2)c1; [c]1ccc(C2CC2)cn1 + [H]; 450.2
- acetyl: CC(=O)c1ccncc1C1CC1; CC(=O)c1c[c]ncc1C1CC1 + [H]; 450.2
- bromo: Brc1ccncc1C1CC1; Brc1c[c]ncc1C1CC1 + [H]; 450.3
- hydroxy: Oc1ccncc1C1CC1; Oc1c[c]ncc1C1CC1 + [H]; 450.3
- mercapto: Sc1ccncc1C1CC1; Sc1c[c]ncc1C1CC1 + [H]; 450.4
- acetamido: CC(=O)Nc1ccncc1C1CC1; CC(=O)Nc1c[c]ncc1C1CC1 + [H]; 450.5
- ethynyl: C#Cc1ccncc1C1CC1; C#Cc1c[c]ncc1C1CC1 + [H]; 450.6
- chloro: Clc1ccncc1C1CC1; Clc1c[c]ncc1C1CC1 + [H]; 450.7
- acetoxy: CC(=O)Oc1ccncc1C1CC1; CC(=O)Oc1c[c]ncc1C1CC1 + [H]; 451.1
- methoxycarbonyl: COC(=O)c1ccncc1C1CC1; COC(=O)c1c[c]ncc1C1CC1 + [H]; 451.2
- carboxy: O=C(O)c1ccncc1C1CC1; O=C(O)c1c[c]ncc1C1CC1 + [H]; 451.6
- formyl: O=Cc1ccncc1C1CC1; O=Cc1c[c]ncc1C1CC1 + [H]; 451.8
- fluoro: Fc1ccncc1C1CC1; Fc1c[c]ncc1C1CC1 + [H]; 452.1
- trifluoromethyl: FC(F)(F)c1ccncc1C1CC1; FC(F)(F)c1c[c]ncc1C1CC1 + [H]; 452.2
- methylsulfonyl: CS(=O)(=O)c1ccncc1C1CC1; CS(=O)(=O)c1c[c]ncc1C1CC1 + [H]; 452.4
- cyano: N#Cc1ccncc1C1CC1; N#Cc1c[c]ncc1C1CC1 + [H]; 452.6
- nitro: O=[N+]([O-])c1ccncc1C1CC1; O=[N+]([O-])c1c[c]ncc1C1CC1 + [H]; 453.7

**Hydrolysis of the C(=O)-N bond with O**

substituent: molecule; product; reaction enthalpy (kJ/mol)
- nitro: O=C(NC(F)[N+](=O)[O-])c1ccccc1; NC(F)[N+](=O)[O-] + O=C(O)c1ccccc1; -4.8
- fluoro: O=C(NC(F)F)c1ccccc1; NC(F)F + O=C(O)c1ccccc1; -3.9
- hydroxymethyl: O=C(NC(F)CO)c1ccccc1; NC(F)CO + O=C(O)c1ccccc1; -3.2
- trifluoromethyl: O=C(NC(F)C(F)(F)F)c1ccccc1; NC(F)C(F)(F)F + O=C(O)c1ccccc1; -2.1
- cyano: N#CC(F)NC(=O)c1ccccc1; N#CC(N)F + O=C(O)c1ccccc1; -2.0
- chloro: O=C(NC(F)Cl)c1ccccc1; NC(F)Cl + O=C(O)c1ccccc1; -1.3
- acetoxy: CC(=O)OC(F)NC(=O)c1ccccc1; CC(=O)OC(N)F + O=C(O)c1ccccc1; -0.8
- mercapto: O=C(NC(F)S)c1ccccc1; NC(F)S + O=C(O)c1ccccc1; -0.8
- H: O=C(NCF)c1ccccc1; NCF + O=C(O)c1ccccc1; -0.5
- bromo: O=C(NC(F)Br)c1ccccc1; NC(F)Br + O=C(O)c1ccccc1; -0.5
- methyl: CC(F)NC(=O)c1ccccc1; CC(N)F + O=C(O)c1ccccc1; 0.5
- methoxy: COC(F)NC(=O)c1ccccc1; COC(N)F + O=C(O)c1ccccc1; 0.7
- ethynyl: C#CC(F)NC(=O)c1ccccc1; C#CC(N)F + O=C(O)c1ccccc1; 1.0
- amino: NC(F)NC(=O)c1ccccc1; NC(N)F + O=C(O)c1ccccc1; 1.2
- dimethylamino: CN(C)C(F)NC(=O)c1ccccc1; CN(C)C(N)F + O=C(O)c1ccccc1; 1.4
- carboxy: O=C(NC(F)C(=O)O)c1ccccc1; NC(F)C(=O)O + O=C(O)c1ccccc1; 1.5
- methylthio: CSC(F)NC(=O)c1ccccc1; CSC(N)F + O=C(O)c1ccccc1; 1.6
- vinyl: C=CC(F)NC(=O)c1ccccc1; C=CC(N)F + O=C(O)c1ccccc1; 1.8
- ethyl: CCC(F)NC(=O)c1ccccc1; CCC(N)F + O=C(O)c1ccccc1; 1.8
- methoxycarbonyl: COC(=O)C(F)NC(=O)c1ccccc1; COC(=O)C(N)F + O=C(O)c1ccccc1; 2.1
- phenyl: O=C(NC(F)c1ccccc1)c1ccccc1; NC(F)c1ccccc1 + O=C(O)c1ccccc1; 2.3
- cyclopropyl: O=C(NC(F)C1CC1)c1ccccc1; NC(F)C1CC1 + O=C(O)c1ccccc1; 2.6
- isopropyl: CC(C)C(F)NC(=O)c1ccccc1; CC(C)C(N)F + O=C(O)c1ccccc1; 2.7
- methylsulfonyl: CS(=O)(=O)C(F)NC(=O)c1ccccc1; CS(=O)(=O)C(N)F + O=C(O)c1ccccc1; 3.5
- tert-butyl: CC(C)(C)C(F)NC(=O)c1ccccc1; CC(C)(C)C(N)F + O=C(O)c1ccccc1; 4.1
- benzyl: O=C(NC(F)Cc1ccccc1)c1ccccc1; NC(F)Cc1ccccc1 + O=C(O)c1ccccc1; 5.6
- hydroxy: O=C(NC(O)F)c1ccccc1; NC(O)F + O=C(O)c1ccccc1; 6.1
- formyl: O=CC(F)NC(=O)c1ccccc1; NC(F)C=O + O=C(O)c1ccccc1; 7.1
- aminomethyl: NCC(F)NC(=O)c1ccccc1; NCC(N)F + O=C(O)c1ccccc1; 7.4
- acetyl: CC(=O)C(F)NC(=O)c1ccccc1; CC(=O)C(N)F + O=C(O)c1ccccc1; 11.5